Isomers (calculated, gas phase, 298.15 K)

C6H10N2O (±0.4 kcal/mol):

isomer: ΔH relative to the lowest isomer listed (kcal/mol)
C=CCNC(=O)NC=C: 0.0
C#CCC(=O)NCCN: 18.9
COC[C@H]1C[N@]1CC#N: 39.0
NC/C=C/C=N/[C@H]1CO1: 40.8

C6H11NO2 (±0.19 kcal/mol):

CN(C)C(=O)/C=C\CO: 0.0
CN(C)C(=O)/C=C/CO: 1.3

C12H9NO2 (±0.7 kcal/mol):

C=C/C=C(\C#N)C(=O)Oc1ccccc1: 0.0
N#Cc1ccc(C(=C=O)C[C@H]2CO2)cc1: 26.4

C6H7NO4 (±0.5 kcal/mol):

C#CCOC(=O)[C@H](N)C(=O)O: 0.0
C#C[C@H](N)C(=O)OCC(=O)O: 0.6
C#CN[C@H](C(=O)O)C(=O)OC: 7.7
O=[N+]([O-])COCc1ccco1: 58.9

C10H12N2O2 (±0.6 kcal/mol):

CC(=O)NCC(=O)c1ccc(N)cc1: 0.0
NC(=O)/C(CCc1ccccc1)=N/O: 36.0
CC(=O)NC/C(=N\O)c1ccccc1: 39.4
CC(=O)C/C(=N\O)c1ccc(N)cc1: 46.2
CC(=O)/C(Cc1ccc(N)cc1)=N/O: 47.9
CC(=O)CC/C(=N\O)c1ccncc1: 54.4
Nc1ccc(/C(C[C@H]2CO2)=N/O)cc1: 75.8
C=CC[C@H](N)c1ccc([N+](=O)[O-])cc1: 90.8

C11H15N3OS3 (±0.3 kcal/mol):

CC(=O)NCN([C@H]1CCSS1)[C@H]1Cc2cnsc21: 0.0
CC(=O)NCN([C@H]1CCSS1)[C@@H]1Cc2cnsc21: 0.5